## Computed isomers (gas phase, 298.15 K)

### C5H4F4 (±0.8 kJ/mol)

{"isomer": "C=C(F)/C=C/C(F)(F)F", "relative_enthalpy_kj_per_mol": 0}
{"isomer": "C=C(F)/C=C\\C(F)(F)F", "relative_enthalpy_kj_per_mol": 22}

### C8H17NOS2 (±2 kJ/mol)

{"isomer": "CC(=O)NCSSCC(C)(C)C", "relative_enthalpy_kj_per_mol": 0}
{"isomer": "CCC[C@H](SC)C(=O)NCSC", "relative_enthalpy_kj_per_mol": 46}
{"isomer": "CO[C@H]1SC[C@@](N)(CC(C)C)S1", "relative_enthalpy_kj_per_mol": 118}

### C13H17N3S (±1.1 kJ/mol)

{"isomer": "C[C@H]1C[C@@H](/N=N/c2ccccc2)[C@H]2SCN[C@@H]21", "relative_enthalpy_kj_per_mol": 0}
{"isomer": "C[C@H]1C[C@@H](/N=N/c2ccccc2)[C@@H]2SCN[C@H]21", "relative_enthalpy_kj_per_mol": 0}

### C11H13ClO2 (±3 kJ/mol)

{"isomer": "O=C(O)CCC[C@H](Cl)c1ccccc1", "relative_enthalpy_kj_per_mol": 0}
{"isomer": "CC(=O)CCOCc1ccc(Cl)cc1", "relative_enthalpy_kj_per_mol": 120}
{"isomer": "C=CC[C@H](O)[C@@H](O)c1ccc(Cl)cc1", "relative_enthalpy_kj_per_mol": 139}
{"isomer": "COc1ccc(C[C@H](Cl)[C@H]2CO2)cc1", "relative_enthalpy_kj_per_mol": 227}

### C14H11Cl (±1 kJ/mol)

{"isomer": "Clc1ccc([C@H]2C=CC3=CC=C[C@@H]32)cc1", "relative_enthalpy_kj_per_mol": 0}
{"isomer": "Clc1ccc([C@H]2C=CC3=CC=C[C@H]32)cc1", "relative_enthalpy_kj_per_mol": 1}

### C6H8N2 (±0.8 kJ/mol)

{"isomer": "C=CC[C@H]1N[C@@H]1C#N", "relative_enthalpy_kj_per_mol": 0}
{"isomer": "C=CC[C@H]1N[C@H]1C#N", "relative_enthalpy_kj_per_mol": 1}